# Enthalpies of isomers of C10H15NO2S2, calculated (gas phase, 298.15 K, from a machine-learned potential, ±3 kJ/mol)

{"isomer": "CSc1cc(CN)c(C)cc1S(C)(=O)=O", "delta_h_relative_to_the_lowest_isomer_listed_kj_per_mol": 18.8}
{"isomer": "C1C[C@H]2CN[C@H](S[C@]34CC[C@H]3O4)S[C@H]2O1", "delta_h_relative_to_the_lowest_isomer_listed_kj_per_mol": 246.7}
{"isomer": "CSCNS(=O)(=O)CCc1ccccc1", "delta_h_relative_to_the_lowest_isomer_listed_kj_per_mol": 6.6}
{"isomer": "CCCNS(=O)(=O)c1cccc(SC)c1", "delta_h_relative_to_the_lowest_isomer_listed_kj_per_mol": 10.1}
{"isomer": "CC(C)c1cccc(S(=O)(=O)NCS)c1", "delta_h_relative_to_the_lowest_isomer_listed_kj_per_mol": 4.5}
{"isomer": "CO[C@H]1SCSCC[C@@H]1Cc1cnco1", "delta_h_relative_to_the_lowest_isomer_listed_kj_per_mol": 87.6}
{"isomer": "CC(C)CNS(=O)(=O)c1cccc(S)c1", "delta_h_relative_to_the_lowest_isomer_listed_kj_per_mol": 0.0}
{"isomer": "CCc1cccc(S(=O)(=O)NCSC)c1", "delta_h_relative_to_the_lowest_isomer_listed_kj_per_mol": 10.0}
{"isomer": "O=C[C@]12C[C@@H](O)SC[C@H]3CC[C@]31NCS2", "delta_h_relative_to_the_lowest_isomer_listed_kj_per_mol": 88.2}
{"isomer": "CSCS(=O)(=O)NCCc1ccccc1", "delta_h_relative_to_the_lowest_isomer_listed_kj_per_mol": 2.7}